# Calculated loss of hydrogen chloride by substituent (gas phase, 298.15 K, machine-learned potential, ±0.02 eV)

substituent	molecule	product	reaction enthalpy (eV)
2-thienyl	NCC(Cl)c1cccs1	NC=Cc1cccs1 + Cl	0.263
hydroxy	NCC(O)Cl	NC=CO + Cl	0.657
dimethylphosphino	CP(C)C(Cl)CN	CP(C)C=CN + Cl	0.335
methoxy	COC(Cl)CN	COC=CN + Cl	0.653
H	NCCCl	C=CN + Cl	0.439